## Deprotonation enthalpies of NCc1cccc2ccc(S)cc12 (calculated, gas phase, 298.15 K, ±0.02 eV)

ion formed: atom; deprotonation enthalpy (eV)
NCc1cccc2ccc([S-])cc12: S; 14.465
[NH-]Cc1cccc2ccc(S)cc12: N; 16.677